One bond to hydrogen stretched or pressed: calculated positions (Å) and forces (eV/Å, ±0.009); atoms in the order of the SMILES, hydrogens last

| molecule | bond | relaxed length (Å) | length (Å) | force on H, away from its neighbour (eV/Å) | energy above the relaxed shape (eV) |
| --- | --- | --- | --- | --- | --- |
| CS(=O)(=O)[C@@H]1C=C[C@@H](C2CC2)C=C1 | C8–H20 | 1.099 | 1.428 | -4.009 | 0.909 |
| CC[C@H]1NC(=O)[C@H]1C(=O)O | C1–H11 | 1.088 | 1.002 | 3.735 | 0.149 |

## CS(=O)(=O)[C@@H]1C=C[C@@H](C2CC2)C=C1

atom x y z Fx Fy Fz
C1 1.158 2.744 1.172 -0.002 -0.037 -0.013
S2 0.567 3.212 -0.425 0.017 0.089 -0.004
O3 -0.531 4.121 -0.249 0.024 -0.035 -0.008
O4 1.694 3.599 -1.225 -0.034 -0.025 0.020
C5 -0.097 1.687 -1.124 0.024 -0.042 0.039
C6 -1.257 1.204 -0.315 0.065 0.022 -0.025
C7 -1.261 0.018 0.296 0.208 -0.165 0.275
C8 -0.138 -0.973 0.221 1.098 -0.284 2.671
C9 -0.646 -2.330 -0.224 0.216 0.035 0.486
C10 -1.254 -3.254 0.789 -0.038 -0.046 -0.013
C11 0.097 -3.563 0.199 0.002 -0.045 0.010
C12 0.972 -0.506 -0.671 0.026 -0.121 0.344
C13 0.992 0.675 -1.290 -0.054 0.059 0.022
H14 1.566 3.654 1.604 0.008 0.017 0.005
H15 1.933 1.991 1.058 -0.008 0.005 0.004
H16 0.326 2.377 1.766 -0.005 -0.008 0.002
H17 -0.431 2.058 -2.098 -0.012 0.008 -0.026
H18 -2.103 1.871 -0.233 -0.017 -0.008 -0.012
H19 -2.131 -0.284 0.865 -0.011 -0.017 -0.002
H20 0.389 -1.156 1.536 -1.480 0.507 -3.691
H21 -1.081 -2.340 -1.216 0.013 0.074 -0.006
H22 -1.284 -2.916 1.815 0.009 0.019 -0.028
H23 -2.091 -3.865 0.488 0.018 -0.001 -0.007
H24 0.170 -4.383 -0.499 -0.015 -0.005 -0.010
H25 0.960 -3.428 0.835 -0.023 0.023 -0.026
H26 1.787 -1.203 -0.832 -0.023 -0.007 0.004
H27 1.816 0.950 -1.934 -0.007 -0.014 -0.013

## CC[C@H]1NC(=O)[C@H]1C(=O)O

atom x y z Fx Fy Fz
C1 2.146 -0.085 1.412 -2.141 -2.618 -1.004
C2 1.223 0.391 0.300 -0.061 -0.057 -0.022
C3 0.303 -0.712 -0.172 -0.015 0.049 -0.010
N4 -0.721 -1.119 0.818 0.005 0.009 -0.030
C5 -1.772 -0.628 0.118 -0.025 -0.007 -0.003
O6 -2.943 -0.440 0.358 0.021 0.002 -0.003
C7 -0.888 -0.307 -1.087 0.005 0.000 0.024
C8 -0.997 1.100 -1.628 0.030 0.022 -0.034
O9 -0.094 1.676 -2.167 -0.032 -0.024 0.024
O10 -2.212 1.649 -1.496 0.000 -0.014 0.010
H11 2.759 0.650 1.708 2.274 2.755 1.091
H12 1.583 -0.413 2.287 -0.033 -0.047 -0.036
H13 2.762 -0.920 1.078 -0.047 -0.052 -0.018
H14 0.621 1.236 0.642 0.003 -0.001 0.000
H15 1.798 0.745 -0.556 0.003 -0.004 0.003
H16 0.872 -1.562 -0.547 0.008 -0.017 -0.002
H17 -0.651 -1.388 1.785 0.005 -0.005 0.017
H18 -1.055 -1.002 -1.908 0.000 0.001 -0.004
H19 -2.788 1.065 -0.972 0.001 0.011 -0.003